# Bond dissociation enthalpy by substituent (calculated, isolated molecules, 298.15 K, ±2 kJ/mol)

substituent: molecule; product; bond dissociation enthalpy (kJ/mol)
mercapto: CN(CS)C(=O)CCc1ccccc1; CN([CH]S)C(=O)CCc1ccccc1 + [H]; 388
chloro: CN(CCl)C(=O)CCc1ccccc1; CN([CH]Cl)C(=O)CCc1ccccc1 + [H]; 399
trifluoromethyl: CN(CC(F)(F)F)C(=O)CCc1ccccc1; CN([CH]C(F)(F)F)C(=O)CCc1ccccc1 + [H]; 399
acetoxy: CC(=O)OCN(C)C(=O)CCc1ccccc1; CC(=O)O[CH]N(C)C(=O)CCc1ccccc1 + [H]; 406
bromo: CN(CBr)C(=O)CCc1ccccc1; CN([CH]Br)C(=O)CCc1ccccc1 + [H]; 407